Calculated enthalpies of isomers (gas phase, 298.15 K)

C13H22N4S (±0.03 eV):

isomer: enthalpy above the lowest of these (eV)
C[C@@H]1NCc2cc(C(C)(C)[C@H]3CNCN3)[nH]c2S1: 0.000
C[C@@H]1CNCC[C@H](/N=N/c2ccsc2N(C)C)C1: 1.834

C14H20N3O5P (±0.014 eV):

CN[C@@H](C(=O)NC(C)=O)[P@](C)c1[nH]cc(C(=O)CCO)c1C=O: 0.000
CN[C@@H](C(=O)NC(C)=O)[P@@](C)c1[nH]cc(C(=O)CCO)c1C=O: 0.237

C11H14N8O (±0.04 eV):

NCN(C(=O)NC1CCC1)c1ncc2cnnnc2n1: 0.000
c1cc(NC/N=N/[C@@H]2Cc3nncnc3CCN2)on1: 2.295

C8H14N2O (±0.009 eV):

C1CC[C@@H]2O[C@@H]3N[C@@H]3[C@@H]2NC1: 0.000
C1CC[C@@H]2O[C@@H]3N[C@@H]3[C@H]2NC1: 0.164

C7H9NO (±0.018 eV):

Cc1cncc(C)c1O: 0.000
CC(=O)c1[nH]ccc1C: 0.011
CCOc1ccccn1: 0.327
CC(=O)Cc1cc[nH]c1: 0.388
CNc1ccc(O)cc1: 0.402
CCOc1cccnc1: 0.701
c1cc2c([nH]1)OCCC2: 0.714
c1occ2c1CCNC2: 1.141
c1noc2c1CCCC2: 1.332
C[C@@H]1Cc2cnoc2C1: 1.827
C#C[C@@H]1CC[C@H]1C(N)=O: 2.009
CONc1ccccc1: 2.114

C11H18O (±0.01 eV):

OCC/C=C(\C1CCC1)C1CC1: 0.000
OCC/C=C(/C1CCC1)C1CC1: 0.007

C11H9N3O3S (±0.012 eV):

O=S(=O)(c1cnccn1)c1ccccc1/C=N/O: 0.000
O=S(=O)(c1cnccn1)c1ccccc1/C=N\O: 0.080

C17H14N2O2 (±0.04 eV):

CC(=O)Nc1cccc(Oc2ccc3ccncc3c2)c1: 0.000
O=C(Oc1cccc2c[nH]cc12)[C@@H]1CNc2ccccc21: 0.368
O=C(OC1CCC1)c1cccc2c1ncc1ncccc12: 0.522